## Computed vibrations (isolated molecules, harmonic)

### CC(=O)N[C@H]1CO[C@@H]1[Si](C)(C)CC(F)(F)F, C9H16F3NO2Si

Harmonic vibrations (cm^-1): 20, 40, 47, 64, 74, 81, 103, 108, 116, 144, 148, 164, 174, 187, 203, 224, 251, 299, 344, 361, 375, 403, 450, 487, 527, 541, 588, 616, 644, 652, 692, 713, 718, 740, 760, 792, 831, 851, 868, 875, 911, 947, 989, 1006, 1013, 1052, 1059, 1066, 1112, 1143, 1167, 1175, 1237, 1252, 1273, 1275, 1288, 1292, 1299, 1305, 1324, 1337, 1392, 1412, 1458, 1462, 1463, 1468, 1475, 1480, 1496, 1523, 1550, 1743, 2999, 3004, 3030, 3033, 3049, 3056, 3105, 3108, 3113, 3114, 3120, 3126, 3129, 3134, 3161, 3631
Zero-point energy: 655.7 kJ/mol
Entropy at 298.15 K (vibrations below 60 cm^-1 counted as 60): 597.9 J/(mol K)
Rotational constants (GHz): 0.492, 0.471, 0.298

### CC(=O)N[C@H]1COC[C@H](C)C1, C8H15NO2

Harmonic vibrations (cm^-1): 42, 58, 82, 101, 163, 213, 227, 266, 293, 337, 389, 433, 454, 470, 504, 528, 612, 651, 732, 846, 883, 888, 917, 933, 984, 997, 1003, 1020, 1059, 1063, 1108, 1127, 1147, 1190, 1206, 1225, 1261, 1296, 1309, 1332, 1345, 1358, 1374, 1395, 1405, 1410, 1415, 1422, 1480, 1488, 1494, 1497, 1505, 1508, 1510, 1546, 1740, 2971, 3004, 3020, 3029, 3034, 3056, 3086, 3095, 3100, 3105, 3112, 3114, 3136, 3153, 3639
Zero-point energy: 603.5 kJ/mol
Entropy at 298.15 K (vibrations below 60 cm^-1 counted as 60): 443.5 J/(mol K)
Rotational constants (GHz): 1.746, 0.712, 0.623

### CC(=O)N[C@H]1COC[C@@H](C)C1, C8H15NO2

Harmonic vibrations (cm^-1): 39, 46, 78, 91, 164, 208, 229, 250, 309, 333, 374, 392, 428, 448, 466, 496, 571, 631, 680, 864, 878, 911, 931, 961, 993, 996, 1006, 1025, 1059, 1096, 1144, 1152, 1167, 1195, 1205, 1219, 1262, 1302, 1311, 1327, 1339, 1351, 1378, 1391, 1406, 1414, 1419, 1423, 1480, 1490, 1495, 1497, 1505, 1508, 1510, 1545, 1748, 2958, 2964, 2988, 3029, 3037, 3057, 3066, 3084, 3100, 3105, 3114, 3126, 3140, 3149, 3647
Zero-point energy: 602.3 kJ/mol
Entropy at 298.15 K (vibrations below 60 cm^-1 counted as 60): 448.1 J/(mol K)
Rotational constants (GHz): 2.428, 0.565, 0.497

### CC(=O)N[C@H]1COC[C@](F)(Cl)C1, C7H11ClFNO2

Harmonic vibrations (cm^-1): 39, 55, 76, 90, 154, 205, 210, 279, 290, 305, 397, 411, 438, 452, 481, 492, 533, 608, 647, 699, 822, 868, 894, 920, 948, 984, 1003, 1018, 1021, 1061, 1087, 1104, 1147, 1202, 1216, 1274, 1280, 1310, 1325, 1337, 1370, 1384, 1394, 1409, 1415, 1473, 1480, 1486, 1496, 1504, 1550, 1745, 2995, 3018, 3058, 3071, 3095, 3128, 3135, 3138, 3140, 3158, 3648
Zero-point energy: 484.3 kJ/mol
Entropy at 298.15 K (vibrations below 60 cm^-1 counted as 60): 456.2 J/(mol K)
Rotational constants (GHz): 1.702, 0.457, 0.427

### CC(=O)N[C@H]1COC[C@H]2NCC[C@H]2[C@@H]1C(=O)O, C11H18N2O4

Harmonic vibrations (cm^-1): 31, 38, 57, 60, 68, 83, 124, 154, 160, 204, 222, 240, 273, 309, 343, 397, 422, 433, 443, 452, 485, 535, 553, 597, 610, 629, 642, 673, 716, 763, 831, 848, 877, 894, 936, 942, 959, 975, 990, 1001, 1015, 1044, 1055, 1060, 1097, 1102, 1136, 1142, 1150, 1170, 1178, 1208, 1221, 1239, 1258, 1266, 1284, 1293, 1309, 1328, 1337, 1350, 1351, 1366, 1373, 1378, 1388, 1398, 1404, 1408, 1425, 1467, 1480, 1496, 1497, 1498, 1509, 1516, 1550, 1750, 1802, 2979, 3007, 3034, 3049, 3052, 3056, 3063, 3085, 3094, 3101, 3107, 3114, 3116, 3136, 3156, 3538, 3630, 3768
Zero-point energy: 785.6 kJ/mol
Entropy at 298.15 K (vibrations below 60 cm^-1 counted as 60): 545.8 J/(mol K)
Rotational constants (GHz): 0.767, 0.346, 0.266

### CC(=O)N[C@H]1COC[C@@H]2NCC[C@H]2[C@H]1C(=O)O, C11H18N2O4

Harmonic vibrations (cm^-1): 25, 34, 44, 71, 81, 84, 118, 171, 199, 227, 228, 238, 294, 313, 326, 375, 378, 412, 470, 492, 521, 538, 560, 625, 628, 645, 649, 679, 701, 755, 807, 860, 868, 900, 924, 941, 956, 977, 990, 1008, 1038, 1057, 1061, 1077, 1084, 1120, 1136, 1136, 1156, 1161, 1170, 1202, 1221, 1246, 1257, 1267, 1283, 1304, 1311, 1324, 1334, 1336, 1342, 1351, 1369, 1384, 1402, 1406, 1412, 1421, 1447, 1474, 1481, 1495, 1500, 1507, 1514, 1519, 1544, 1744, 1788, 3012, 3021, 3038, 3050, 3052, 3056, 3058, 3070, 3082, 3088, 3102, 3118, 3132, 3143, 3149, 3474, 3635, 3757
Zero-point energy: 786.7 kJ/mol
Entropy at 298.15 K (vibrations below 60 cm^-1 counted as 60): 538.9 J/(mol K)
Rotational constants (GHz): 0.789, 0.336, 0.291